## Calculated conformers of CP(C)[C@H]1CCC=C[C@H]1O (isolated molecules, atoms numbered as in the SMILES, hydrogens last, from a machine-learned potential, ±0.1 kcal/mol)

| conformer | shape | relative energy (kcal/mol) |
| --- | --- | --- |
| 1 | C1-P2-C4-C5 -28°; C8-C9-O10-H25 -158° | 0.00 |
| 2 | C1-P2-C4-C5 163°; C8-C9-O10-H25 170° | 0.09 |
| 3 | C1-P2-C4-C5 146°; C8-C9-O10-H25 49° | 0.66 |
| 4 | C1-P2-C4-C5 -57°; C8-C9-O10-H25 42° | 0.87 |
| 5 | C1-P2-C4-C5 -177°; C8-C9-O10-H25 -36° | 1.00 |